# Effects of one substituent, computed (isolated molecules, 298.15 K, machine-learned potential, ±0.02 eV)

## Bond dissociation enthalpy

substituent	molecule	product	bond dissociation enthalpy (eV)
carbamoyl	CC(C)(C)CC(=O)OCC(N)=O	CC(C)(C)CC([O])=O + [CH2]C(N)=O	3.645
dimethylamino	CN(C)COC(=O)CC(C)(C)C	[CH2]N(C)C + CC(C)(C)CC([O])=O	3.679
trifluoromethyl	CC(C)(C)CC(=O)OCC(F)(F)F	CC(C)(C)CC([O])=O + [CH2]C(F)(F)F	3.788
aminomethyl	CC(C)(C)CC(=O)OCCN	CC(C)(C)CC([O])=O + [CH2]CN	3.890
benzyl	CC(C)(C)CC(=O)OCCc1ccccc1	CC(C)(C)CC([O])=O + [CH2]Cc1ccccc1	3.919

## Proton affinity

substituent	molecule	product	proton affinity (eV)
chloro	CC(CCl)OC(=O)COC(F)(F)F	CC(CCl)OC(=[OH+])COC(F)(F)F	8.495
H	CC(C)OC(=O)COC(F)(F)F	CC(C)OC(=[OH+])COC(F)(F)F	8.567
trimethylsilyl	CC(C[Si](C)(C)C)OC(=O)COC(F)(F)F	CC(C[Si](C)(C)C)OC(=[OH+])COC(F)(F)F	8.746
2-hydroxyethyl	CC(CCCO)OC(=O)COC(F)(F)F	CC(CCCO)OC(=[OH+])COC(F)(F)F	8.945
methoxy	COCC(C)OC(=O)COC(F)(F)F	COCC(C)OC(=[OH+])COC(F)(F)F	9.043

substituent	molecule	product	proton affinity (eV)
hydroxy	NCO	[NH3+]CO	9.097
4-(trifluoromethyl)phenyl	NCc1ccc(C(F)(F)F)cc1	[NH3+]Cc1ccc(C(F)(F)F)cc1	9.304
methoxycarbonyl	COC(=O)CN	COC(=O)C[NH3+]	9.367
dimethylamino	CN(C)CN	CN(C)C[NH3+]	9.538
2-hydroxyethyl	NCCCO	[NH3+]CCCO	9.841